**Conformers, computed (isolated molecules, atoms numbered as in the SMILES, hydrogens last, machine-learned potential, ±0.004 eV)**

C#C[C@]1(O)OC[C@H](N)[C@@H]2CC[C@@](C=C)(C(C)=O)N[C@H]21:

conformer	shape	energy above the lowest (eV)
1	C2-C3-O4-H21 91°; C6-C7-N8-H25 77°; C11-C12-C13-C14 -137°; C11-C12-C15-C16 152°; C2 on C3 equatorial; O4 on C3 axial; N8 on C7 axial; C10 on C9 equatorial; N18 on C19 equatorial; C7 on C9 equatorial; C13 on C12 axial; C15 on C12 equatorial; C3 on C19 equatorial; hydrogen bond O4-H···N18 2.16 Å	0.000
2	C2-C3-O4-H21 90°; C6-C7-N8-H25 75°; C11-C12-C13-C14 -144°; C11-C12-C15-C16 -43°; C2 on C3 equatorial; O4 on C3 axial; N8 on C7 axial; C10 on C9 equatorial; N18 on C19 equatorial; C7 on C9 equatorial; C13 on C12 axial; C15 on C12 equatorial; C3 on C19 equatorial; hydrogen bond O4-H···N18 2.17 Å	0.005
3	C2-C3-O4-H21 90°; C6-C7-N8-H25 -52°; C11-C12-C13-C14 -138°; C11-C12-C15-C16 152°; C2 on C3 equatorial; O4 on C3 axial; N8 on C7 axial; C10 on C9 equatorial; N18 on C19 equatorial; C7 on C9 equatorial; C13 on C12 axial; C15 on C12 equatorial; C3 on C19 equatorial; hydrogen bond O4-H···N18 2.18 Å	0.010
4	C2-C3-O4-H21 89°; C6-C7-N8-H25 -172°; C11-C12-C13-C14 -144°; C11-C12-C15-C16 -43°; C2 on C3 equatorial; O4 on C3 axial; N8 on C7 axial; C10 on C9 equatorial; N18 on C19 equatorial; C7 on C9 equatorial; C13 on C12 axial; C15 on C12 equatorial; C3 on C19 equatorial; hydrogen bond O4-H···N18 2.18 Å	0.027
5	C2-C3-O4-H21 89°; C6-C7-N8-H25 45°; C11-C12-C13-C14 20°; C11-C12-C15-C16 -38°; C2 on C3 equatorial; O4 on C3 axial; N8 on C7 axial; C10 on C9 equatorial; N18 on C19 equatorial; C7 on C9 equatorial; C13 on C12 axial; C15 on C12 equatorial; C3 on C19 equatorial; hydrogen bond O4-H···N18 2.17 Å	0.082

C#C[C@]1(O)OC[C@H]([N+](=O)[O-])[C@@H]2C[C@H](/N=C/c3ccccc3)[C@H](Br)[C@H]21:

conformer	shape	energy above the lowest (eV)
1	C2-C3-O4-H26 -41°; C6-C7-N8-O9 -39°; C12-C13-N14-C15 126°; N14-C15-C16-C17 -180°; C2 on C3 equatorial; O4 on C3 axial; N8 on C7 axial; C12 on C11 equatorial; C22 on C24 equatorial	0.000
2	C2-C3-O4-H26 -55°; C6-C7-N8-O9 145°; C12-C13-N14-C15 127°; N14-C15-C16-C17 -177°	0.060

C#C[C@]1(O)OC[C@H]([N+](=O)[O-])[C@@H]2C[C@H](/N=C/c3ccccc3)[C@@H](Br)[C@@H]21:

conformer	shape	energy above the lowest (eV)
1	C2-C3-O4-H26 -51°; C6-C7-N8-O9 169°; C12-C13-N14-C15 125°; N14-C15-C16-C17 -180°; C2 on C3 axial; O4 on C3 equatorial; N8 on C7 equatorial; C12 on C11 axial; C22 on C24 equatorial	0.000
2	C2-C3-O4-H26 -46°; C6-C7-N8-O9 -170°; C12-C13-N14-C15 130°; N14-C15-C16-C17 180°	0.020
3	C2-C3-O4-H26 -45°; C6-C7-N8-O9 174°; C12-C13-N14-C15 131°; N14-C15-C16-C17 -179°	0.021
4	C2-C3-O4-H26 -45°; C6-C7-N8-O9 170°; C12-C13-N14-C15 135°; N14-C15-C16-C17 -178°	0.022

C#C[C@]1(O)OC[C@H]([N+](=O)[O-])[C@@H]2C[C@H](/N=C\c3ccccc3)[C@H](Br)[C@@H]21:

conformer	shape	energy above the lowest (eV)
1	C2-C3-O4-H26 -58°; C6-C7-N8-O9 0°; C12-C13-N14-C15 111°; N14-C15-C16-C17 -47°	0.000
2	C2-C3-O4-H26 -59°; C6-C7-N8-O9 177°; C12-C13-N14-C15 133°; N14-C15-C16-C17 49°	0.011
3	C2-C3-O4-H26 -59°; C6-C7-N8-O9 -3°; C12-C13-N14-C15 -179°; N14-C15-C16-C17 117°	0.019

C#C[C@]1(O)OC[C@H]([N+](=O)[O-])[C@@H]2C[C@H](/N=C\c3ccccc3)[C@@H](Br)[C@@H]21:

conformer	shape	energy above the lowest (eV)
1	C2-C3-O4-H26 -50°; C6-C7-N8-O9 -12°; C12-C13-N14-C15 114°; N14-C15-C16-C17 -46°; C2 on C3 axial; O4 on C3 equatorial; N8 on C7 equatorial; C12 on C11 axial; C22 on C24 equatorial	0.000
2	C2-C3-O4-H26 -49°; C6-C7-N8-O9 -14°; C12-C13-N14-C15 112°; N14-C15-C16-C17 -127°; C2 on C3 axial; O4 on C3 equatorial; N8 on C7 equatorial; C12 on C11 axial; C22 on C24 equatorial	0.002
3	C2-C3-O4-H26 -46°; C6-C7-N8-O9 -167°; C12-C13-N14-C15 115°; N14-C15-C16-C17 -47°	0.023
4	C2-C3-O4-H26 -44°; C6-C7-N8-O9 -13°; C12-C13-N14-C15 117°; N14-C15-C16-C17 133°	0.026

C#C[C@]1(OC(=O)c2n[nH]c(C(C)C)n2)C[C@]1(C#C)OC(F)(F)F:

conformer	shape	energy above the lowest (eV)
1	C2-C3-O4-C5 69°; C3-O4-C5-O6 -1°; O4-C5-C7-N8 -1°; N9-C10-C11-C12 -113°; C15-C16-O19-C20 68°	0.000
2	C2-C3-O4-C5 69°; C3-O4-C5-O6 -1°; O4-C5-C7-N8 0°; N9-C10-C11-C12 1°; C15-C16-O19-C20 68°	0.008
3	C2-C3-O4-C5 -78°; C3-O4-C5-O6 -1°; O4-C5-C7-N8 5°; N9-C10-C11-C12 -109°; C15-C16-O19-C20 -159°	0.022
4	C2-C3-O4-C5 -79°; C3-O4-C5-O6 -1°; O4-C5-C7-N8 179°; N9-C10-C11-C12 -116°; C15-C16-O19-C20 -159°	0.025